**Bonds broken and formed (calculated, gas phase, 298.15 K, bond dissociation enthalpies in kJ/mol, from a machine-learned potential, ±3 kJ/mol)**

COC(=O)c1cccc(C(C)C)c1C(C)C + hydrogen, [H][H] -> methane, C + CCc1cccc(C(=O)OC)c1C(C)C
Broken: C-C in COC(=O)c1cccc(C(C)C)c1C(C)C 319.5, H-H in hydrogen, [H][H] 435.4
Formed: C-H in methane, C 438.0, C-H in CCc1cccc(C(=O)OC)c1C(C)C 369.9
ΔH = 754.9 - 807.9 = -53.0 kJ/mol

CN(C)CC(O)(C#N)c1ccc(Cl)cc1 + hydrogen, [H][H] -> CC(O)(C#N)c1ccc(Cl)cc1 + dimethylamine, CNC
Broken: C-N in CN(C)CC(O)(C#N)c1ccc(Cl)cc1 353.1, H-H in hydrogen, [H][H] 435.4
Formed: C-H in CC(O)(C#N)c1ccc(Cl)cc1 436.8, N-H in dimethylamine, CNC 392.6
ΔH = 788.5 - 829.4 = -40.9 kJ/mol

C=CC(=O)C=O + chloromethane, CCl -> propene, C=CC + O=CC(=O)Cl
Broken: C-C in C=CC(=O)C=O 396.1, C-Cl in chloromethane, CCl 349.7
Formed: C-C in propene, C=CC 423.0, C-Cl in O=CC(=O)Cl 331.9
ΔH = 745.8 - 754.9 = -9.1 kJ/mol

O=C(C=CCc1ccccc1)CC1CC1 + water, O -> phenol, Oc1ccccc1 + CC=CC(=O)CC1CC1
Broken: C-C in O=C(C=CCc1ccccc1)CC1CC1 358.4, O-H in water, O 496.4
Formed: C-O in phenol, Oc1ccccc1 465.9, C-H in CC=CC(=O)CC1CC1 354.6
ΔH = 854.8 - 820.5 = 34.3 kJ/mol